Reaction energies (calculated, isolated molecules, 298.15 K, ±0.8 kcal/mol)

| reaction | type | heat of reaction (kcal/mol) |
| --- | --- | --- |
| OB(O)C1CCSCO1 + hydrogen peroxide, OO -> O=S1CCC(B(O)O)OC1 + water, O | oxidation of the sulfur atom with hydrogen peroxide | -49.6 |
| N#CC(O)Cc1ccc(N)cc1 + chlorine, ClCl -> N#CC(O)Cc1ccc(N)c(Cl)c1 + hydrogen chloride, Cl | chlorination of the aromatic ring | -30.0 |
| CN(C)c1cccc(C(N)=O)c1 + chlorine, ClCl -> CN(C)c1cc(C(N)=O)ccc1Cl + hydrogen chloride, Cl | chlorination of the aromatic ring | -27.1 |
| O=c1ccoc(-c2ccco2)c1 + chlorine, ClCl -> O=c1ccoc(-c2occc2Cl)c1 + hydrogen chloride, Cl | chlorination of the aromatic ring | -24.2 |
| C=CC(OCC=CCC#N)OC(C)=O + hydrogen chloride, Cl -> C=CC(OCC(Cl)CCC#N)OC(C)=O | addition of hydrogen chloride to the C=C bond | -15.0 |
| COC(=O)c1ccc2ccc(C3CC3)cc2n1 + chlorine, ClCl -> O=C(OCCl)c1ccc2ccc(C3CC3)cc2n1 + hydrogen chloride, Cl | chlorination of a saturated carbon | -28.1 |
| FC(F)(F)c1nc2ccccc2s1 + chlorine, ClCl -> FC(F)(F)c1nc2cccc(Cl)c2s1 + hydrogen chloride, Cl | chlorination of the aromatic ring | -28.1 |
| CCCC(O)(C#N)Oc1ccccc1 + methane, C -> ethane, CC + CCC(O)(C#N)Oc1ccccc1 | exchange of groups with methane | 2.6 |
| C=CCC(O)CC(N)=O + hydrogen chloride, Cl -> NC(=O)CC(O)CCCCl | addition of hydrogen chloride to the C=C bond | -14.1 |
| N#Cc1cnc2ccc(N=CN3CC(CO)C3)cc2c1 + chlorine, ClCl -> N#Cc1cc2cc(N=CN3CC(CO)C3)ccc2nc1Cl + hydrogen chloride, Cl | chlorination of the aromatic ring | -29.4 |
| CC(=O)NCC(=O)OC(=O)CC(N)=O + water, O -> CC(=O)NCC(=O)OC(=O)CC(=O)O + ammonia, N | hydrolysis of the C(=O)-N bond | 2.4 |